# Binding of pairs of molecules (calculated, isolated molecules, best geometry found, against the relaxed molecules far apart, ±0.1 kcal/mol)

pair: energy gained on contact (kcal/mol) | closest contact
- C/N=C/CCl with c1ccccc1: 4.3 | H···C 2.80 Å

23
C/N=C/CCl and c1ccccc1, energy gained on contact 4.3 kcal/mol
C 1.087 1.988 -1.957
N 1.591 1.993 -0.596
C 0.881 1.408 0.274
C 1.347 1.336 1.690
Cl 0.054 1.908 2.788
H 1.003 3.016 -2.304
H 1.812 1.487 -2.597
H 0.117 1.489 -2.054
H -0.074 0.927 0.043
H 1.558 0.310 1.979
H 2.219 1.963 1.836
C 0.221 -2.073 0.500
C -0.691 -1.593 1.435
C -1.878 -1.004 1.010
C -2.155 -0.902 -0.350
C -1.243 -1.381 -1.285
C -0.053 -1.965 -0.860
H 1.143 -2.532 0.830
H -0.478 -1.670 2.492
H -2.580 -0.621 1.736
H -3.079 -0.447 -0.680
H -1.458 -1.301 -2.341
H 0.657 -2.336 -1.586